Calculated bond lengths and angles (isolated molecules, atoms numbered as in the SMILES, hydrogens last):

O=Cc1coc(C#COCC(=O)N[C@@H]2CSC[C@H]3CCCC[C@@H]32)c1:

bond: length (Å)
- O1=C2: 1.211
- C2-C3: 1.460
- C3:C4: 1.363
- C4:O5: 1.346
- O5:C6: 1.381
- C6-C7: 1.410
- C7#C8: 1.208
- C8-O9: 1.295
- O9-C10: 1.450
- C10-C11: 1.526
- C11=O12: 1.220
- C11-N13: 1.347
- N13-C14: 1.451
- C14-C15: 1.526
- C15-S16: 1.807
- S16-C17: 1.805
- C17-C18: 1.525
- C18-C19: 1.542
- C19-C20: 1.533
- C20-C21: 1.520
- C21-C22: 1.529
- C22-C23: 1.542
- C6:C24: 1.358
- C24:C3: 1.431
- C23-C14: 1.538
- C23-C18: 1.533

angle: value (degrees)
- O1-C2-C3: 123.7
- C2-C3-C4: 125.7
- C2-C3-C24: 128.2
- C4-C3-C24: 106.1
- C3-C4-O5: 111.0
- C4-O5-C6: 106.7
- O5-C6-C7: 117.0
- O5-C6-C24: 110.1
- C7-C6-C24: 132.9
- C6-C7-C8: 178.2
- C7-C8-O9: 178.4
- C8-O9-C10: 115.6
- O9-C10-C11: 114.4
- C10-C11-O12: 119.1

O=Cc1conc1B(O)O:

bond: length (Å)
- O1=C2: 1.213
- C2-C3: 1.468
- C3:C4: 1.360
- C4:O5: 1.330
- O5:N6: 1.398
- N6:C7: 1.313
- C7-B8: 1.569
- B8-O9: 1.364
- B8-O10: 1.354
- C7:C3: 1.434

angle: value (degrees)
- O1-C2-C3: 122.6
- C2-C3-C4: 125.8
- C2-C3-C7: 130.6
- C4-C3-C7: 103.6
- C3-C4-O5: 110.6
- C4-O5-N6: 108.8
- O5-N6-C7: 106.3
- N6-C7-B8: 119.1
- N6-C7-C3: 110.6
- B8-C7-C3: 130.2
- C7-B8-O9: 116.1
- C7-B8-O10: 118.2
- O9-B8-O10: 125.7

O=Cc1cscc1OC(F)(F)F:

bond: length (Å)
- O1=C2: 1.211
- C2-C3: 1.473
- C3:C4: 1.371
- C4:S5: 1.696
- S5:C6: 1.714
- C6:C7: 1.363
- C7-O8: 1.381
- O8-C9: 1.351
- C9-F10: 1.331
- C9-F11: 1.331
- C9-F12: 1.316
- C7:C3: 1.425

angle: value (degrees)
- O1-C2-C3: 122.9
- C2-C3-C4: 123.7
- C2-C3-C7: 125.4
- C4-C3-C7: 110.9
- C3-C4-S5: 112.1
- C4-S5-C6: 92.9
- S5-C6-C7: 110.1
- C6-C7-O8: 128.4
- C6-C7-C3: 114.1
- O8-C7-C3: 117.5
- C7-O8-C9: 118.7
- O8-C9-F10: 112.3
- O8-C9-F11: 112.3
- O8-C9-F12: 107.3

O=Cc1n[nH]c(C(=O)Cl)n1:

bond: length (Å)
- O1=C2: 1.204
- C2-C3: 1.479
- C3:N4: 1.333
- N4:N5: 1.332
- N5:C6: 1.350
- C6-C7: 1.475
- C7=O8: 1.194
- C7-Cl9: 1.735
- C6:N10: 1.314
- N10:C3: 1.358

angle: value (degrees)
- O1-C2-C3: 123.5
- C2-C3-N4: 119.7
- C2-C3-N10: 125.5
- N4-C3-N10: 114.8
- C3-N4-N5: 102.3
- N4-N5-C6: 110.1
- N5-C6-C7: 120.0
- N5-C6-N10: 110.5
- C7-C6-N10: 129.6
- C6-C7-O8: 122.1
- C6-C7-Cl9: 114.5
- O8-C7-Cl9: 123.4
- C6-N10-C3: 102.3